Computed acidities (isolated molecules, 298.15 K, ±1.9 kJ/mol):

CSCC(C)CC(N)=O

ion formed	atom	deprotonation enthalpy (kJ/mol)
CSCC(C)CC([NH-])=O	N	1487
CSCC(C)[CH-]C(N)=O	C	1542

CSCC(C)CCO

ion formed	atom	deprotonation enthalpy (kJ/mol)
CSCC(C)CC[O-]	O	1544

CSCC(C)CS

ion formed	atom	deprotonation enthalpy (kJ/mol)
CSCC(C)C[S-]	S	1458

C#CCC(N)CC#N

ion formed	atom	deprotonation enthalpy (kJ/mol)
C#CCC(N)[CH-]C#N	C	1536
[C-]#CCC(N)CC#N	C	1537
C#CCC([NH-])CC#N	N	1579

C#CCC(N)CC=C

ion formed	atom	deprotonation enthalpy (kJ/mol)
[C-]#CCC(N)CC=C	C	1571
C#CCC([NH-])CC=C	N	1626

C#CCC(N)CC=O

ion formed	atom	deprotonation enthalpy (kJ/mol)
C#CCC(N)[CH-]C=O	C	1496
[C-]#CCC(N)CC=O	C	1556
C#CCC([NH-])CC=O	N	1594

C#CCC(N)CCC

ion formed	atom	deprotonation enthalpy (kJ/mol)
[C-]#CCC(N)CCC	C	1574
C#CCC([NH-])CCC	N	1624

C#CCC(N)CF

ion formed	atom	deprotonation enthalpy (kJ/mol)
[C-]#CCC(N)CF	C	1558
C#CCC([NH-])CF	N	1607

C#CCC(N)CS

ion formed	atom	deprotonation enthalpy (kJ/mol)
C#CCC(N)C[S-]	S	1451
[C-]#CCC(N)CS	C	1559

C#CCC(N)CSC

ion formed	atom	deprotonation enthalpy (kJ/mol)
[C-]#CCC(N)CSC	C	1557
C#CCC([NH-])CSC	N	1602

C#CCC(N)C[N+](=O)[O-]

ion formed	atom	deprotonation enthalpy (kJ/mol)
C#CCC(N)[CH-][N+](=O)[O-]	C	1459
[C-]#CCC(N)C[N+](=O)[O-]	C	1534
C#CCC([NH-])C[N+](=O)[O-]	N	1567